**Proton affinities, calculated (gas phase, 298.15 K, machine-learned potential, ±1.9 kJ/mol)**

CSC1COC(Cl)C1:

ion formed: atom | proton affinity (kJ/mol)
C[SH+]C1COC(Cl)C1: S | 835.8
CSC1C[OH+]C(Cl)C1: O | 791.4

CSC1COC(F)C1:

C[SH+]C1COC(F)C1: S | 837.4
CSC1C[OH+]C(F)C1: O | 784.4